Calculated tautomeric equilibria (isolated molecules, 298.15 K, ±0.016 to 0.04 eV):

| tautomer A | tautomer B | ΔH (A to B) (eV) | ΔG (A to B) (eV) |
| --- | --- | --- | --- |
| C=C(O)Oc1ccc2ccc(CO)nc2c1 | CC(=O)Oc1ccc2ccc(CO)nc2c1 | -1.066 | -1.087 |
| C=CC(CCO)OC(O)=CCC(=C)O | C=CC(CCO)OC(=O)CCC(C)=O | -1.619 | -1.678 |
| C=CC(CCO)OC(=O)CC=C(C)O | C=CC(CCO)OC(=O)CCC(C)=O | -0.459 | -0.502 |
| C=CC(CCO)OC(O)=CCC(C)=O | C=CC(CCO)OC(=O)CCC(C)=O | -1.073 | -1.103 |
| C=CC(CCO)OC(=O)CCC(=C)O | C=CC(CCO)OC(=O)CCC(C)=O | -0.585 | -0.623 |
| c1nc2c([nH]1)CCCS2 | c1nc2c([nH]1)SCCC2 | -0.018 | -0.020 |
| CC1(C(=N)Cc2ncn[nH]2)CCNC1N(O)C(=O)O | CC1(C(N)=Cc2nnc[nH]2)CCNC1N(O)C(=O)O | 0.151 | 0.160 |
| CC1(C(=N)Cc2nc[nH]n2)CCNC1N(O)C(=O)O | CC1(C(N)=Cc2nnc[nH]2)CCNC1N(O)C(=O)O | 0.045 | 0.086 |
| CC1(C(=N)Cc2nnc[nH]2)CCNC1N(O)C(=O)O | CC1(C(N)=Cc2nnc[nH]2)CCNC1N(O)C(=O)O | -0.125 | -0.116 |
| CC1(C(=N)C=C2N=CNN2)CCNC1N(O)C(=O)O | CC1(C(N)=Cc2nnc[nH]2)CCNC1N(O)C(=O)O | -1.057 | -1.004 |
| C=C(O)C1C=C2C(=CC2C)C=C1F | CC(=O)c1cc2c(cc1F)CC2C | -1.822 | -1.804 |
| C=C(O)c1cc2c(cc1F)CC2C | CC(=O)c1cc2c(cc1F)CC2C | -0.545 | -0.554 |
| CC(=O)C1C=C2C(=CC2C)C=C1F | CC(=O)c1cc2c(cc1F)CC2C | -1.294 | -1.259 |
| CC(O)=c1cc2c(cc1F)=CC2C | CC(=O)c1cc2c(cc1F)CC2C | -1.313 | -1.288 |
| N#CC1=NNC(=O)C1 | N#Cc1cc(O)n[nH]1 | -0.118 | -0.103 |
| N#Cc1cc(O)[nH]n1 | N#Cc1cc(O)n[nH]1 | -0.111 | -0.105 |
| N#Cc1cc(=O)[nH][nH]1 | N#Cc1cc(O)n[nH]1 | -0.408 | -0.412 |
| N#CC1=NN=C(O)C1 | N#Cc1cc(O)n[nH]1 | -0.716 | -0.715 |
| C=C(O)OC(C)C#N | CC(=O)OC(C)C#N | -1.136 | -1.160 |